# Bond lengths and angles (computed, gas phase, atoms numbered as in the SMILES, hydrogens last)

## C[Si](C)(C)CCCc1ccc(N)cc1

bond: length (Å)
C1-Si2: 1.871
Si2-C3: 1.870
Si2-C4: 1.870
Si2-C5: 1.874
C5-C6: 1.529
C6-C7: 1.534
C7-C8: 1.504
C8:C9: 1.395
C9:C10: 1.388
C10:C11: 1.396
C11-N12: 1.401
C11:C13: 1.394
C13:C14: 1.390
C14:C8: 1.393
C1-H15: 1.091
C1-H16: 1.091
C1-H17: 1.091
C3-H18: 1.091
C3-H19: 1.091
C3-H20: 1.091
C4-H21: 1.091
C4-H22: 1.091
C4-H23: 1.091
C5-H24: 1.095
C5-H25: 1.096
C6-H26: 1.093
C6-H27: 1.094
C7-H28: 1.092
C7-H29: 1.092
C9-H30: 1.083
C10-H31: 1.083
N12-H32: 1.007
N12-H33: 1.007
C13-H34: 1.083
C14-H35: 1.083

angle: value (degrees)
C1-Si2-C3: 109.5
C1-Si2-C4: 109.4
C1-Si2-C5: 109.8
C3-Si2-C4: 109.5
C3-Si2-C5: 109.1
C4-Si2-C5: 109.5
Si2-C5-C6: 114.7
C5-C6-C7: 113.4
C6-C7-C8: 112.8
C7-C8-C9: 120.7
C7-C8-C14: 121.8
C9-C8-C14: 117.5
C8-C9-C10: 121.6
C9-C10-C11: 120.4

## Cc1ccc(CCCCC#N)cc1

bond: length (Å)
C1-C2: 1.503
C2:C3: 1.393
C3:C4: 1.392
C4:C5: 1.393
C5-C6: 1.505
C6-C7: 1.530
C7-C8: 1.521
C8-C9: 1.530
C9-C10: 1.464
C10#N11: 1.156
C5:C12: 1.396
C12:C13: 1.389
C13:C2: 1.395
C1-H14: 1.091
C1-H15: 1.089
C1-H16: 1.089
C3-H17: 1.082
C4-H18: 1.083
C6-H19: 1.092
C6-H20: 1.091
C7-H21: 1.092
C7-H22: 1.094
C8-H23: 1.092
C8-H24: 1.091
C9-H25: 1.091
C9-H26: 1.089
C12-H27: 1.083
C13-H28: 1.083

angle: value (degrees)
C1-C2-C3: 121.1
C1-C2-C13: 120.9
C3-C2-C13: 118.0
C2-C3-C4: 121.0
C3-C4-C5: 121.0
C4-C5-C6: 121.5
C4-C5-C12: 118.0
C6-C5-C12: 120.5
C5-C6-C7: 112.9
C6-C7-C8: 112.7
C7-C8-C9: 112.6
C8-C9-C10: 111.9
C9-C10-N11: 178.3
C5-C12-C13: 121.0